## Reaction energies, computed (isolated molecules, 298.15 K, from a machine-learned potential, ±0.02 eV)

reaction: type, ΔH (eV), ΔG (eV)
CC(C)CC(N)Cl -> CC(C)C=CN + Cl (hydrogen chloride): reverse of the addition of hydrogen chloride to the C=C bond, 0.724, 0.242